Computed bond strengths of CS(=O)(=O)c1cccc(C(=O)OCS)c1 (isolated molecules, 298.15 K, machine-learned potential, ±3 kJ/mol)

bond	radicals formed	bond dissociation enthalpy (kJ/mol)
C-S	methyl radical ([CH3]) + O=C(OCS)c1cccc([S](=O)=O)c1	302
C-S	C[S](=O)=O + O=C(OCS)c1c[c]ccc1	345
C-C	CS(=O)(=O)c1c[c]ccc1 + O=[C]OCS	453
C-O	CS(=O)(=O)c1cccc([C]=O)c1 + [O]CS	421
C-O	CS(=O)(=O)c1cccc(C([O])=O)c1 + [CH2]S	353
C-S	[CH2]OC(=O)c1cccc(S(C)(=O)=O)c1 + sulfanyl radical ([SH])	312
C-H	[CH2]S(=O)(=O)c1cccc(C(=O)OCS)c1 + hydrogen atom ([H])	437
C-H	CS(=O)(=O)c1[c]ccc(C(=O)OCS)c1 + hydrogen atom ([H])	480
C-H	CS(=O)(=O)c1c[c]cc(C(=O)OCS)c1 + hydrogen atom ([H])	475
C-H	CS(=O)(=O)c1cc[c]c(C(=O)OCS)c1 + hydrogen atom ([H])	479
C-H	CS(=O)(=O)c1cccc(C(=O)O[CH]S)c1 + hydrogen atom ([H])	407
S-H	CS(=O)(=O)c1cccc(C(=O)OC[S])c1 + hydrogen atom ([H])	368
C-H	CS(=O)(=O)c1[c]c(C(=O)OCS)ccc1 + hydrogen atom ([H])	483